## Conformers of SCCCS, computed (gas phase, atoms numbered as in the SMILES, hydrogens last, ±0.1 kcal/mol)

| conformer | shape | relative energy (kcal/mol) |
| --- | --- | --- |
| 1 | H6-S1-C2-C3 61°; S1-C2-C3-C4 56°; C2-C3-C4-S5 60°; C3-C4-S5-H13 -80° | 0.00 |
| 2 | H6-S1-C2-C3 66°; S1-C2-C3-C4 63°; C2-C3-C4-S5 63°; C3-C4-S5-H13 66° | 0.09 |
| 3 | H6-S1-C2-C3 -73°; S1-C2-C3-C4 62°; C2-C3-C4-S5 62°; C3-C4-S5-H13 -73° | 0.37 |
| 4 | H6-S1-C2-C3 -179°; S1-C2-C3-C4 -56°; C2-C3-C4-S5 -58°; C3-C4-S5-H13 77° | 0.56 |
| 5 | H6-S1-C2-C3 -63°; S1-C2-C3-C4 -179°; C2-C3-C4-S5 63°; C3-C4-S5-H13 65° | 0.64 |